## Computed bond strengths (gas phase, 298.15 K, ±0.018 eV)

### CS(=O)(=O)C[N+](=O)[O-]

| bond | radicals formed | bond dissociation enthalpy (eV) |
| --- | --- | --- |
| C-S | [CH3] + O=[N+]([O-])C[S](=O)=O | 3.238 |
| C-S | C[S](=O)=O + [CH2][N+](=O)[O-] | 2.768 |
| C-H | [CH2]S(=O)(=O)C[N+](=O)[O-] + [H] | 4.559 |
| C-H | CS(=O)(=O)[CH][N+](=O)[O-] + [H] | 4.448 |
| C-N | [CH2]S(C)(=O)=O + O=[N+][O-] | 2.414 |

### C[N+](=O)[O-]

| bond | radicals formed | bond dissociation enthalpy (eV) |
| --- | --- | --- |
| C-H | [CH2][N+](=O)[O-] + [H] | 4.381 |
| C-N | [CH3] + O=[N+][O-] | 2.624 |

### O=[N+]([O-])CB(O)O

| bond | radicals formed | bond dissociation enthalpy (eV) |
| --- | --- | --- |
| C-B | [CH2][N+](=O)[O-] + O[B]O | 4.626 |
| B-O | O=[N+]([O-])C[B]O + [OH] | 6.610 |
| C-H | O=[N+]([O-])[CH]B(O)O + [H] | 4.143 |
| O-H | [O]B(O)C[N+](=O)[O-] + [H] | 5.123 |
| C-N | O=[N+][O-] + [CH2]B(O)O | 2.584 |

### O=[N+]([O-])CBr

| bond | radicals formed | bond dissociation enthalpy (eV) |
| --- | --- | --- |
| C-Br | [CH2][N+](=O)[O-] + [Br] | 2.750 |
| C-H | O=[N+]([O-])[CH]Br + [H] | 4.120 |
| C-N | O=[N+][O-] + [CH2]Br | 2.313 |